# Conformers, computed (isolated molecules, atoms numbered as in the SMILES, hydrogens last, ±0.1 kcal/mol)

## CS(=O)(=O)[C@@H]1CC=CC(=O)C1

conformer  shape              energy above the lowest (kcal/mol)
1          C1-S2-C5-C6 -174°  0.00
2          C1-S2-C5-C6 -62°   0.83
3          C1-S2-C5-C6 70°    1.26
4          C1-S2-C5-C6 73°    1.61
5          C1-S2-C5-C6 -173°  2.53

## C[Si](C)(C)[C@@H]1CC=CC(=O)C1

conformer  shape             energy above the lowest (kcal/mol)
1          C1-Si2-C5-C6 65°  0.00
2          C1-Si2-C5-C6 62°  1.04

## NC[C@@H]1CC=CC(=O)C1

conformer  shape                                energy above the lowest (kcal/mol)
1          H10-N1-C2-C3 -69°; N1-C2-C3-C4 -59°  0.00
2          H10-N1-C2-C3 -166°; N1-C2-C3-C4 64°  0.08
3          H10-N1-C2-C3 -71°; N1-C2-C3-C4 -63°  0.48
4          H10-N1-C2-C3 57°; N1-C2-C3-C4 -174°  0.51
5          H10-N1-C2-C3 165°; N1-C2-C3-C4 179°  0.97

## O=C1C=CC[C@@H](C2CCC2)C1

conformer  shape              energy above the lowest (kcal/mol)
1          C5-C6-C7-C8 -170°  0.00
2          C5-C6-C7-C8 -171°  0.64
3          C5-C6-C7-C8 -167°  1.22
4          C5-C6-C7-C8 177°   1.39
5          C5-C6-C7-C8 75°    2.04

## O=C1C=CC[C@@H](CCl)C1

conformer  shape               energy above the lowest (kcal/mol)
1          C5-C6-C7-Cl8 64°    0.00
2          C5-C6-C7-Cl8 -62°   0.02
3          C5-C6-C7-Cl8 -65°   0.60
4          C5-C6-C7-Cl8 -173°  1.43
5          C5-C6-C7-Cl8 63°    3.59

## O=C1C=CC[C@@H](c2ccco2)C1

conformer  shape              energy above the lowest (kcal/mol)
1          C5-C6-C7-C8 -119°  0.00
2          C5-C6-C7-C8 124°   0.00
3          C5-C6-C7-C8 118°   0.01
4          C5-C6-C7-C8 -113°  2.14